Relaxed molecules, calculated positions (Å). Atoms in the order of the SMILES, hydrogens last

O=C(CC1CCC1)/N=C/c1cccs1

atom,x (Å),y (Å),z (Å)
O1,1.464,0.481,0.999
C2,0.782,0.217,0.034
C3,0.814,-1.102,-0.688
C4,1.693,-2.132,-0.023
C5,1.709,-3.563,-0.606
C6,1.804,-4.098,0.839
C7,1.253,-2.740,1.326
N8,-0.100,1.155,-0.570
C9,-0.691,1.952,0.239
C10,-1.578,2.989,-0.228
C11,-2.263,3.897,0.545
C12,-3.042,4.790,-0.228
C13,-2.930,4.535,-1.569
S14,-1.888,3.224,-1.903
H15,-0.217,-1.460,-0.774
H16,1.138,-0.896,-1.712
H17,2.710,-1.750,0.067
H18,0.742,-3.806,-1.050
H19,2.497,-3.822,-1.309
H20,2.841,-4.234,1.143
H21,1.242,-4.996,1.086
H22,0.163,-2.764,1.400
H23,1.662,-2.306,2.233
H24,-0.542,1.879,1.319
H25,-2.198,3.913,1.623
H26,-3.654,5.578,0.181
H27,-3.412,5.057,-2.379

Bonds of each atom but hydrogen, with their lengths:
O1: C2 1.211
C2: O1 1.211, C3 1.504, N8 1.422
C3: C2 1.504, C4 1.509, H15 1.095, H16 1.094
C4: C3 1.509, C5 1.545, C7 1.544, H17 1.090
C5: C4 1.545, C6 1.544, H18 1.091, H19 1.087
C6: C5 1.544, C7 1.544, H20 1.089, H21 1.088
C7: C4 1.544, C6 1.544, H22 1.093, H23 1.085
N8: C2 1.422, C9 1.280
C9: N8 1.280, C10 1.442, H24 1.093
C10: C9 1.442, C11 1.375, S14 1.720
C11: C10 1.375, C12 1.415, H25 1.080
C12: C11 1.415, C13 1.370, H26 1.078
C13: C12 1.370, S14 1.708, H27 1.077
S14: C10 1.720, C13 1.708

Angles: O1–C2–C3 124°, O1–C2–N8 123°, C3–C2–N8 113°, C2–C3–C4 114°, C3–C4–C5 118°, C3–C4–C7 119°, C5–C4–C7 88°, C4–C5–C6 88°, C5–C6–C7 88°, C4–C7–C6 88°, C2–N8–C9 115°, N8–C9–C10 122°, C9–C10–C11 127°, C9–C10–S14 122°, C11–C10–S14 112°, C10–C11–C12 113°, C11–C12–C13 112°, C12–C13–S14 113°, C10–S14–C13 91°

COC(CCCO)(OC)c1cccs1

atom,x (Å),y (Å),z (Å)
C1,-1.967,-1.487,-0.306
O2,-1.310,-0.232,-0.467
C3,0.096,-0.311,-0.631
C4,0.588,1.109,-0.929
C5,0.566,2.153,0.189
C6,-0.793,2.744,0.536
O7,-1.634,1.880,1.276
O8,0.414,-1.185,-1.691
C9,-0.048,-0.794,-2.974
C10,0.758,-0.918,0.579
C11,0.479,-0.685,1.899
C12,1.338,-1.404,2.772
C13,2.252,-2.160,2.094
S14,2.066,-2.017,0.401
H15,-1.541,-2.049,0.523
H16,-1.897,-2.079,-1.217
H17,-3.008,-1.255,-0.098
H18,1.617,0.987,-1.272
H19,0.003,1.488,-1.771
H20,1.033,1.760,1.093
H21,1.193,2.982,-0.151
H22,-0.647,3.625,1.160
H23,-1.293,3.072,-0.384
H24,-1.765,1.098,0.726
H25,-1.086,-0.460,-2.936
H26,0.570,-0.004,-3.402
H27,0.024,-1.678,-3.601
H28,-0.305,-0.017,2.226
H29,1.279,-1.361,3.848
H30,3.017,-2.800,2.502

Bonds of each atom but hydrogen, with their lengths:
C1: O2 1.426, H15 1.088, H16 1.089, H17 1.087
O2: C1 1.426, C3 1.418
C3: O2 1.418, C4 1.532, O8 1.410, C10 1.507
C4: C3 1.532, C5 1.530, H18 1.092, H19 1.093
C5: C4 1.530, C6 1.522, H20 1.091, H21 1.094
C6: C5 1.522, O7 1.415, H22 1.089, H23 1.097
O7: C6 1.415, H24 0.965
O8: C3 1.410, C9 1.419
C9: O8 1.419, H25 1.091, H26 1.091, H27 1.086
C10: C3 1.507, C11 1.369, S14 1.718
C11: C10 1.369, C12 1.420, H28 1.081
C12: C11 1.420, C13 1.366, H29 1.078
C13: C12 1.366, S14 1.709, H30 1.078
S14: C10 1.718, C13 1.709

Angles: C1–O2–C3 115°, O2–C3–C4 107°, O2–C3–O8 110°, O2–C3–C10 111°, C4–C3–O8 111°, C4–C3–C10 113°, O8–C3–C10 105°, C3–C4–C5 119°, C4–C5–C6 116°, C5–C6–O7 114°, C3–O8–C9 116°, C3–C10–C11 128°, C3–C10–S14 121°, C11–C10–S14 111°, C10–C11–C12 113°, C11–C12–C13 112°, C12–C13–S14 112°, C10–S14–C13 92°

C=CCCC(=O)O[C@H](C)C[SiH3]

atom,x (Å),y (Å),z (Å)
C1,2.528,1.650,-1.493
C2,2.853,0.595,-2.240
C3,2.707,-0.844,-1.848
C4,2.074,-1.069,-0.483
C5,0.611,-0.702,-0.481
O6,-0.155,-0.960,-1.376
O7,0.259,-0.071,0.650
C8,-1.139,0.308,0.756
C9,-1.170,1.452,1.744
C10,-1.964,-0.893,1.182
Si11,-3.808,-0.570,1.289
H12,2.113,1.551,-0.499
H13,2.669,2.654,-1.867
H14,3.262,0.767,-3.229
H15,3.691,-1.318,-1.869
H16,2.105,-1.356,-2.601
H17,2.125,-2.130,-0.229
H18,2.591,-0.521,0.301
H19,-1.455,0.641,-0.232
H20,-0.497,2.245,1.425
H21,-0.866,1.112,2.733
H22,-2.176,1.863,1.816
H23,-1.818,-1.696,0.458
H24,-1.606,-1.252,2.150
H25,-4.137,0.303,2.435
H26,-4.524,-1.850,1.455
H27,-4.276,0.092,0.053

Bonds of each atom but hydrogen, with their lengths:
C1: C2 1.333, H12 1.082, H13 1.081
C2: C1 1.333, C3 1.499, H14 1.084
C3: C2 1.499, C4 1.521, H15 1.092, H16 1.092
C4: C3 1.521, C5 1.508, H17 1.092, H18 1.087
C5: C4 1.508, O6 1.206, O7 1.342
O6: C5 1.206
O7: C5 1.342, C8 1.452
C8: O7 1.452, C9 1.512, C10 1.518, H19 1.089
C9: C8 1.512, H20 1.088, H21 1.089, H22 1.089
C10: C8 1.518, Si11 1.875, H23 1.091, H24 1.093
Si11: C10 1.875, H25 1.478, H26 1.476, H27 1.478

Angles: C1–C2–C3 126°, C2–C3–C4 115°, C3–C4–C5 112°, C4–C5–O6 124°, C4–C5–O7 112°, O6–C5–O7 124°, C5–O7–C8 116°, O7–C8–C9 105°, O7–C8–C10 110°, C9–C8–C10 114°, C8–C10–Si11 114°

CC(=O)NCC(=O)CC(F)F

atom,x (Å),y (Å),z (Å)
C1,-2.743,1.548,2.094
C2,-2.089,1.319,0.755
O3,-2.523,1.800,-0.278
N4,-0.977,0.541,0.762
C5,-0.305,0.222,-0.460
C6,0.726,-0.847,-0.228
O7,0.950,-1.298,0.873
C8,1.485,-1.336,-1.442
C9,2.970,-1.250,-1.199
F10,3.638,-1.775,-2.256
F11,3.331,0.058,-1.105
H12,-3.758,1.160,2.055
H13,-2.802,2.619,2.267
H14,-2.206,1.078,2.915
H15,-0.644,0.091,1.598
H16,-1.011,-0.117,-1.224
H17,0.204,1.091,-0.891
H18,1.221,-2.381,-1.608
H19,1.241,-0.765,-2.336
H20,3.291,-1.756,-0.293

Bonds of each atom but hydrogen, with their lengths:
C1: C2 1.508, H12 1.087, H13 1.086, H14 1.088
C2: C1 1.508, O3 1.219, N4 1.357
O3: C2 1.219
N4: C2 1.357, C5 1.431, H15 1.006
C5: N4 1.431, C6 1.503, H16 1.094, H17 1.095
C6: C5 1.503, O7 1.211, C8 1.513
O7: C6 1.211
C8: C6 1.513, C9 1.507, H18 1.091, H19 1.088
C9: C8 1.507, F10 1.356, F11 1.360, H20 1.086
F10: C9 1.356
F11: C9 1.360

Angles: C1–C2–O3 123°, C1–C2–N4 116°, O3–C2–N4 121°, C2–N4–C5 121°, N4–C5–C6 110°, C5–C6–O7 122°, C5–C6–C8 117°, O7–C6–C8 121°, C6–C8–C9 110°, C8–C9–F10 110°, C8–C9–F11 109°, F10–C9–F11 107°